Conformers, computed (isolated molecules, atoms numbered as in the SMILES, hydrogens last, ±0.1 kcal/mol)

FC[C@@H]1CC[C@H]1C1CCC1

| conformer | shape | ΔE (kcal/mol) |
| --- | --- | --- |
| 1 | F1-C2-C3-C4 53°; C5-C6-C7-C8 -75° | 0.00 |
| 2 | F1-C2-C3-C4 53°; C5-C6-C7-C8 161° | 0.61 |
| 3 | F1-C2-C3-C4 53°; C5-C6-C7-C8 -76° | 0.65 |
| 4 | F1-C2-C3-C4 168°; C5-C6-C7-C8 177° | 0.88 |
| 5 | F1-C2-C3-C4 55°; C5-C6-C7-C8 169° | 1.16 |

FC[C@@H]1CC[C@@H]1CCl

| conformer | shape | ΔE (kcal/mol) |
| --- | --- | --- |
| 1 | F1-C2-C3-C4 45°; C5-C6-C7-Cl8 -175° | 0.00 |
| 2 | F1-C2-C3-C4 49°; C5-C6-C7-Cl8 74° | 1.12 |
| 3 | F1-C2-C3-C4 -64°; C5-C6-C7-Cl8 -174° | 1.59 |
| 4 | F1-C2-C3-C4 174°; C5-C6-C7-Cl8 -41° | 1.63 |
| 5 | F1-C2-C3-C4 -72°; C5-C6-C7-Cl8 68° | 1.84 |

FC[C@@H]1CC[C@@H]1Oc1ccccc1

| conformer | shape | ΔE (kcal/mol) |
| --- | --- | --- |
| 1 | F1-C2-C3-C4 -72°; C5-C6-O7-C8 -180°; C6-O7-C8-C9 3° | 0.00 |
| 2 | F1-C2-C3-C4 -71°; C5-C6-O7-C8 73°; C6-O7-C8-C9 1° | 0.45 |
| 3 | F1-C2-C3-C4 40°; C5-C6-O7-C8 180°; C6-O7-C8-C9 -179° | 0.63 |
| 4 | F1-C2-C3-C4 180°; C5-C6-O7-C8 79°; C6-O7-C8-C9 0° | 1.21 |
| 5 | F1-C2-C3-C4 -168°; C5-C6-O7-C8 172°; C6-O7-C8-C9 10° | 1.57 |

FC[C@@H]1CC[C@@H]1[SiH3]

| conformer | shape | ΔE (kcal/mol) |
| --- | --- | --- |
| 1 | F1-C2-C3-C4 52° | 0.00 |
| 2 | F1-C2-C3-C4 167° | 0.27 |
| 3 | F1-C2-C3-C4 -71° | 1.07 |

FC[C@@H]1CC[C@@H]1c1ccc(C(F)(F)F)cc1

| conformer | shape | ΔE (kcal/mol) |
| --- | --- | --- |
| 1 | F1-C2-C3-C4 41°; C5-C6-C7-C8 153°; C9-C10-C11-F12 -153° | 0.00 |
| 2 | F1-C2-C3-C4 179°; C5-C6-C7-C8 173°; C9-C10-C11-F12 -148° | 0.07 |
| 3 | F1-C2-C3-C4 -179°; C5-C6-C7-C8 -165°; C9-C10-C11-F12 -23° | 0.69 |
| 4 | F1-C2-C3-C4 -70°; C5-C6-C7-C8 162°; C9-C10-C11-F12 89° | 0.91 |
| 5 | F1-C2-C3-C4 42°; C5-C6-C7-C8 165°; C9-C10-C11-F12 -160° | 1.62 |

FC[C@@H]1CC[C@H]1c1ccc(C(F)(F)F)cc1

| conformer | shape | ΔE (kcal/mol) |
| --- | --- | --- |
| 1 | F1-C2-C3-C4 53°; C5-C6-C7-C8 47°; C9-C10-C11-F12 89° | 0.00 |
| 2 | F1-C2-C3-C4 172°; C5-C6-C7-C8 -130°; C9-C10-C11-F12 151° | 1.06 |
| 3 | F1-C2-C3-C4 -70°; C5-C6-C7-C8 -147°; C9-C10-C11-F12 152° | 2.50 |